Bond dissociation enthalpies (computed, isolated molecules, 298.15 K, ±0.6 kcal/mol)

**CS(=O)(=O)CC(=O)COC(F)(F)F**

{"bond": "C-F", "radicals_formed": "CS(=O)(=O)CC(=O)CO[C](F)F + [F]", "bond_dissociation_enthalpy_kcal_per_mol": 128.1}
{"bond": "C-H", "radicals_formed": "[CH2]S(=O)(=O)CC(=O)COC(F)(F)F + [H]", "bond_dissociation_enthalpy_kcal_per_mol": 104.8}
{"bond": "C-O", "radicals_formed": "CS(=O)(=O)CC(=O)C[O] + F[C](F)F", "bond_dissociation_enthalpy_kcal_per_mol": 102.4}
{"bond": "C-H", "radicals_formed": "CS(=O)(=O)[CH]C(=O)COC(F)(F)F + [H]", "bond_dissociation_enthalpy_kcal_per_mol": 100.3}
{"bond": "C-H", "radicals_formed": "CS(=O)(=O)CC(=O)[CH]OC(F)(F)F + [H]", "bond_dissociation_enthalpy_kcal_per_mol": 89.5}
{"bond": "C-O", "radicals_formed": "[CH2]C(=O)CS(C)(=O)=O + [O]C(F)(F)F", "bond_dissociation_enthalpy_kcal_per_mol": 88.7}
{"bond": "C-C", "radicals_formed": "[CH2]S(C)(=O)=O + O=[C]COC(F)(F)F", "bond_dissociation_enthalpy_kcal_per_mol": 86.8}
{"bond": "C-C", "radicals_formed": "CS(=O)(=O)C[C]=O + [CH2]OC(F)(F)F", "bond_dissociation_enthalpy_kcal_per_mol": 84.1}
{"bond": "C-S", "radicals_formed": "[CH3] + O=C(COC(F)(F)F)C[S](=O)=O", "bond_dissociation_enthalpy_kcal_per_mol": 74.4}
{"bond": "C-S", "radicals_formed": "C[S](=O)=O + [CH2]C(=O)COC(F)(F)F", "bond_dissociation_enthalpy_kcal_per_mol": 63.4}

**C[Si](C)(C)CN(C=O)CC(F)(F)F**

{"bond": "C-F", "radicals_formed": "C[Si](C)(C)CN(C=O)C[C](F)F + [F]", "bond_dissociation_enthalpy_kcal_per_mol": 127.4}
{"bond": "C-H", "radicals_formed": "[CH2][Si](C)(C)CN(C=O)CC(F)(F)F + [H]", "bond_dissociation_enthalpy_kcal_per_mol": 101.0}
{"bond": "C-H", "radicals_formed": "C[Si](C)(C)CN([C]=O)CC(F)(F)F + [H]", "bond_dissociation_enthalpy_kcal_per_mol": 95.0}
{"bond": "C-H", "radicals_formed": "C[Si](C)(C)CN([CH]C(F)(F)F)C=O + [H]", "bond_dissociation_enthalpy_kcal_per_mol": 94.3}
{"bond": "C-Si", "radicals_formed": "[CH3] + C[Si](C)CN(C=O)CC(F)(F)F", "bond_dissociation_enthalpy_kcal_per_mol": 92.6}
{"bond": "C-C", "radicals_formed": "[CH2]N(C=O)C[Si](C)(C)C + F[C](F)F", "bond_dissociation_enthalpy_kcal_per_mol": 90.6}
{"bond": "C-N", "radicals_formed": "[CH2][Si](C)(C)C + O=C[N]CC(F)(F)F", "bond_dissociation_enthalpy_kcal_per_mol": 90.5}
{"bond": "C-H", "radicals_formed": "C[Si](C)(C)[CH]N(C=O)CC(F)(F)F + [H]", "bond_dissociation_enthalpy_kcal_per_mol": 89.2}
{"bond": "C-N", "radicals_formed": "C[Si](C)(C)C[N]CC(F)(F)F + [CH]=O", "bond_dissociation_enthalpy_kcal_per_mol": 89.1}
{"bond": "C-N", "radicals_formed": "C[Si](C)(C)C[N]C=O + [CH2]C(F)(F)F", "bond_dissociation_enthalpy_kcal_per_mol": 86.7}
{"bond": "C-Si", "radicals_formed": "C[Si](C)C + [CH2]N(C=O)CC(F)(F)F", "bond_dissociation_enthalpy_kcal_per_mol": 83.2}